Bond lengths and angles (computed, isolated molecules, atoms numbered as in the SMILES, hydrogens last)

**FC/C=C/c1cccc(Cl)c1**

bond: length (Å)
F1-C2: 1.382
C2-C3: 1.490
C3=C4: 1.335
C4-C5: 1.468
C5:C6: 1.397
C6:C7: 1.390
C7:C8: 1.388
C8:C9: 1.390
C9-Cl10: 1.733
C9:C11: 1.384
C11:C5: 1.399
C2-H12: 1.092
C2-H13: 1.091
C3-H14: 1.084
C4-H15: 1.083
C6-H16: 1.082
C7-H17: 1.080
C8-H18: 1.079
C11-H19: 1.080

angle: value (degrees)
F1-C2-C3: 111.5
C2-C3-C4: 123.8
C3-C4-C5: 126.0
C4-C5-C6: 118.8
C4-C5-C11: 122.6
C6-C5-C11: 118.6
C5-C6-C7: 120.9
C6-C7-C8: 120.5
C7-C8-C9: 118.4
C8-C9-Cl10: 119.2
C8-C9-C11: 121.8
Cl10-C9-C11: 119.1
C9-C11-C5: 119.8

**FC/C=C\c1cccc(Cl)c1**

bond: length (Å)
F1-C2: 1.399
C2-C3: 1.491
C3=C4: 1.340
C4-C5: 1.471
C5:C6: 1.398
C6:C7: 1.390
C7:C8: 1.390
C8:C9: 1.389
C9-Cl10: 1.732
C9:C11: 1.385
C11:C5: 1.399
C2-H12: 1.088
C2-H13: 1.088
C3-H14: 1.082
C4-H15: 1.084
C6-H16: 1.080
C7-H17: 1.081
C8-H18: 1.080
C11-H19: 1.081

angle: value (degrees)
F1-C2-C3: 110.6
C2-C3-C4: 125.1
C3-C4-C5: 127.1
C4-C5-C6: 122.5
C4-C5-C11: 118.4
C6-C5-C11: 119.0
C5-C6-C7: 120.2
C6-C7-C8: 120.8
C7-C8-C9: 118.7
C8-C9-Cl10: 119.4
C8-C9-C11: 121.4
Cl10-C9-C11: 119.3
C9-C11-C5: 119.9

**CCN(c1cnc([C@@H](C)CNN)nn1)c1cnns1**

bond: length (Å)
C1-C2: 1.518
C2-N3: 1.469
N3-C4: 1.389
C4:C5: 1.412
C5:N6: 1.310
N6:C7: 1.354
C7-C8: 1.503
C8-C9: 1.527
C8-C10: 1.524
C10-N11: 1.454
N11-N12: 1.425
C7:N13: 1.324
N13:N14: 1.338
N3-C15: 1.381
C15:C16: 1.379
C16:N17: 1.359
N17:N18: 1.282
N18:S19: 1.698
N14:C4: 1.324
S19:C15: 1.711
C1-H20: 1.090
C1-H21: 1.089
C1-H22: 1.087
C2-H23: 1.091
C2-H24: 1.086
C5-H25: 1.082
C8-H26: 1.089
C9-H27: 1.090
C9-H28: 1.089
C9-H29: 1.089
C10-H30: 1.100
C10-H31: 1.092
N11-H32: 1.012
N12-H33: 1.017
N12-H34: 1.011
C16-H35: 1.077

angle: value (degrees)
C1-C2-N3: 112.7
C2-N3-C4: 118.8
C2-N3-C15: 118.1
C4-N3-C15: 121.3
N3-C4-C5: 122.4
N3-C4-N14: 117.0
C5-C4-N14: 120.4
C4-C5-N6: 120.4
C5-N6-C7: 116.2
N6-C7-C8: 117.4
N6-C7-N13: 124.8
C8-C7-N13: 117.8
C7-C8-C9: 109.9
C7-C8-C10: 110.7